**Effects of one substituent (computed, gas phase, 298.15 K, machine-learned potential, ±2 kJ/mol)**

Bond dissociation enthalpy:

substituent	molecule	product	bond dissociation enthalpy (kJ/mol)
H	CC=C=CCC	C[C]=C=CCC + [H]	366
methyl	CCC=C=CCC	CC[C]=C=CCC + [H]	368
4-chlorophenyl	CCC=C=CCc1ccc(Cl)cc1	CCC=C=[C]Cc1ccc(Cl)cc1 + [H]	370
2-thienyl	CCC=C=CCc1cccs1	CCC=C=[C]Cc1cccs1 + [H]	370
cyanomethyl	CCC=C=CCCC#N	CCC=C=[C]CCC#N + [H]	373
fluoro	CCC=C=CCF	CCC=C=[C]CF + [H]	380

substituent	molecule	product	bond dissociation enthalpy (kJ/mol)
ethynyl	C#CCC(C)(O)C#N	C#C[CH]C(C)(O)C#N + [H]	385
phenyl	CC(O)(C#N)Cc1ccccc1	CC(O)(C#N)[CH]c1ccccc1 + [H]	388
amino	CC(O)(C#N)CN	CC(O)(C#N)[CH]N + [H]	395
phenoxy	CC(O)(C#N)COc1ccccc1	CC(O)(C#N)[CH]Oc1ccccc1 + [H]	409
chloro	CC(O)(C#N)CCl	CC(O)(C#N)[CH]Cl + [H]	418
isopropyl	CC(C)CC(C)(O)C#N	CC(C)[CH]C(C)(O)C#N + [H]	419
nitro	CC(O)(C#N)C[N+](=O)[O-]	CC(O)(C#N)[CH][N+](=O)[O-] + [H]	420
H	CC(C)(O)C#N	[CH2]C(C)(O)C#N + [H]	433

Proton affinity:

substituent	molecule	product	proton affinity (kJ/mol)
nitro	NCC(=O)NC[N+](=O)[O-]	NCC(=[OH+])NC[N+](=O)[O-]	867
cyano	N#CCNC(=O)CN	N#CCNC(=[OH+])CN	875
fluoro	NCC(=O)NCF	NCC(=[OH+])NCF	886
trifluoromethyl	NCC(=O)NCC(F)(F)F	NCC(=[OH+])NCC(F)(F)F	888
chloro	NCC(=O)NCCl	NCC(=[OH+])NCCl	890
bromo	NCC(=O)NCBr	NCC(=[OH+])NCBr	890
methylsulfonyl	CS(=O)(=O)CNC(=O)CN	CS(=O)(=O)CNC(=[OH+])CN	891
hydroxy	NCC(=O)NCO	NCC(=[OH+])NCO	900
4-nitrophenyl	NCC(=O)NCc1ccc([N+](=O)[O-])cc1	NCC(=[OH+])NCc1ccc([N+](=O)[O-])cc1	904
difluoromethyl	NCC(=O)NCC(F)F	NCC(=[OH+])NCC(F)F	904
mercapto	NCC(=O)NCS	NCC(=[OH+])NCS	905
formyl	NCC(=O)NCC=O	NCC(=[OH+])NCC=O	910
4-(trifluoromethyl)phenyl	NCC(=O)NCc1ccc(C(F)(F)F)cc1	NCC(=[OH+])NCc1ccc(C(F)(F)F)cc1	912
carboxy	NCC(=O)NCC(=O)O	NCC(=[OH+])NCC(=O)O	913
ethynyl	C#CCNC(=O)CN	C#CCNC(=[OH+])CN	915
methylthio	CSCNC(=O)CN	CSCNC(=[OH+])CN	915
fluoromethyl	NCC(=O)NCCF	NCC(=[OH+])NCCF	916
methoxy	COCNC(=O)CN	COCNC(=[OH+])CN	919
H	CNC(=O)CN	CNC(=[OH+])CN	923
4-fluorophenyl	NCC(=O)NCc1ccc(F)cc1	NCC(=[OH+])NCc1ccc(F)cc1	924
vinyl	C=CCNC(=O)CN	C=CCNC(=[OH+])CN	927
acetoxy	CC(=O)OCNC(=O)CN	CC(=O)OCNC(=[OH+])CN	928
methyl	CCNC(=O)CN	CCNC(=[OH+])CN	929
propargyl	C#CCCNC(=O)CN	C#CCCNC(=[OH+])CN	929
dimethylamino	CN(C)CNC(=O)CN	CN(C)CNC(=[OH+])CN	930
methoxycarbonyl	COC(=O)CNC(=O)CN	COC(=O)CNC(=[OH+])CN	930
ethyl	CCCNC(=O)CN	CCCNC(=[OH+])CN	932
acetyl	CC(=O)CNC(=O)CN	CC(=O)CNC(=[OH+])CN	932
phenyl	NCC(=O)NCc1ccccc1	NCC(=[OH+])NCc1ccccc1	933
isopropyl	CC(C)CNC(=O)CN	CC(C)CNC(=[OH+])CN	933
tert-butyl	CC(C)(C)CNC(=O)CN	CC(C)(C)CNC(=[OH+])CN	935
cyclopropyl	NCC(=O)NCC1CC1	NCC(=[OH+])NCC1CC1	936
carbamoyl	NCC(=O)NCC(N)=O	NCC(=[OH+])NCC(N)=O	937
4-methylphenyl	Cc1ccc(CNC(=O)CN)cc1	Cc1ccc(CNC(=[OH+])CN)cc1	938
methylsulfinyl	CS(=O)CNC(=O)CN	CS(=O)CNC(=[OH+])CN	938
carboxymethyl	NCC(=O)NCCC(=O)O	NCC(=[OH+])NCCC(=O)O	939
benzyl	NCC(=O)NCCc1ccccc1	NCC(=[OH+])NCCc1ccccc1	940
amino	NCNC(=O)CN	NCNC(=[OH+])CN	941
hydroxymethyl	NCC(=O)NCCO	NCC(=[OH+])NCCO	942
methoxymethyl	COCCNC(=O)CN	COCCNC(=[OH+])CN	958